**Computed tautomers (gas phase, 298.15 K, ±1.6 kJ/mol)**

tautomer A         tautomer B     ΔH (A to B) (kJ/mol)  ΔG (A to B) (kJ/mol)
NCc1nc(=O)cc[nH]1  NCc1nccc(O)n1  -18.6                 -18.9
NCc1nccc(=O)[nH]1  NCc1nccc(O)n1  13.5                  12.2
N=c1cc[nH]c(Br)n1  Nc1ccnc(Br)n1  -70.9                 -70.1
N=c1ccnc(Br)[nH]1  Nc1ccnc(Br)n1  -55.6                 -56.1